Vibrations, computed (isolated molecules, harmonic)

COC[C@@](C#N)(c1nnon1)S(=O)(=O)[C@@H]1CCCNC1, C10H15N5O4S:

Vibrational wavenumbers, cm⁻¹: 23, 38, 46, 56, 67, 90, 105, 108, 120, 128, 158, 209, 216, 236, 243, 252, 266, 282, 320, 332, 354, 366, 431, 445, 453, 468, 476, 519, 562, 617, 663, 666, 692, 745, 756, 789, 842, 862, 878, 899, 924, 938, 956, 981, 1007, 1021, 1042, 1053, 1062, 1101, 1134, 1139, 1145, 1169, 1174, 1178, 1186, 1190, 1237, 1242, 1265, 1269, 1309, 1327, 1345, 1356, 1369, 1380, 1393, 1398, 1404, 1414, 1472, 1482, 1485, 1491, 1495, 1502, 1503, 1507, 1511, 1530, 1578, 2298, 3013, 3025, 3027, 3035, 3049, 3052, 3065, 3077, 3087, 3088, 3101, 3124, 3126, 3160, 3517
Zero-point energy: 170.5 kcal/mol
Entropy at 298.15 K (vibrations below 60 cm^-1 counted as 60): 605.6 J/(mol K)
Rotational constants (GHz): 0.517, 0.240, 0.215

FC(F)/C=C(\c1ccccc1)C1CC1, C12H12F2:

Vibrational wavenumbers, cm⁻¹: 44, 60, 67, 85, 99, 150, 179, 239, 280, 337, 394, 413, 416, 509, 536, 574, 617, 623, 662, 714, 753, 782, 798, 839, 862, 867, 885, 935, 947, 996, 1010, 1014, 1019, 1051, 1053, 1068, 1086, 1101, 1114, 1129, 1137, 1174, 1179, 1203, 1207, 1217, 1252, 1312, 1338, 1358, 1384, 1418, 1433, 1472, 1479, 1515, 1533, 1624, 1651, 1706, 3128, 3143, 3158, 3162, 3182, 3188, 3192, 3196, 3203, 3210, 3235, 3250
Zero-point energy: 131.7 kcal/mol
Entropy at 298.15 K (vibrations below 60 cm^-1 counted as 60): 470.8 J/(mol K)
Rotational constants (GHz): 0.747, 0.579, 0.368

CS[C@@H]1[C@@H]2C=CC=C[C@@H]21, C8H10S:

Vibrational wavenumbers, cm⁻¹: 69, 134, 146, 186, 234, 300, 398, 468, 543, 582, 640, 698, 725, 742, 779, 794, 814, 931, 937, 969, 975, 980, 988, 1001, 1021, 1043, 1086, 1127, 1187, 1203, 1212, 1311, 1354, 1364, 1396, 1434, 1470, 1475, 1489, 1611, 1684, 3038, 3124, 3142, 3149, 3160, 3170, 3174, 3181, 3193, 3204
Zero-point energy: 98.7 kcal/mol
Entropy at 298.15 K (vibrations below 60 cm^-1 counted as 60): 380.4 J/(mol K)
Rotational constants (GHz): 2.279, 1.236, 1.170

CS[C@H]1[C@@H]2C=CC=C[C@@H]21, C8H10S:

Vibrational wavenumbers, cm⁻¹: 73, 111, 150, 180, 250, 299, 323, 396, 531, 600, 619, 649, 736, 757, 780, 856, 884, 944, 954, 970, 977, 981, 1000, 1010, 1018, 1051, 1096, 1110, 1183, 1202, 1213, 1259, 1352, 1355, 1406, 1426, 1468, 1474, 1491, 1605, 1678, 3044, 3132, 3144, 3146, 3166, 3173, 3177, 3183, 3195, 3204
Zero-point energy: 98.6 kcal/mol
Entropy at 298.15 K (vibrations below 60 cm^-1 counted as 60): 384.8 J/(mol K)
Rotational constants (GHz): 3.277, 0.898, 0.766